Reaction thermochemistry (computed, isolated molecules, 298.15 K, ±0.6 kcal/mol)

reaction: reaction enthalpy (kcal/mol) | Gibbs energy of reaction (kcal/mol)
CC#CBCC1CCC1 + C -> CBC#CC + CC1CCC1: 1.5 | -1.2